Geometry (computed, gas phase, Å, at the energy minimum):

32
C15H14O2S
C -0.838 1.514 0.570
C 2.398 -2.046 2.410
H -1.864 2.048 -1.897
H 1.832 -2.354 4.514
C 1.699 -1.685 1.225
C 1.286 1.527 -0.780
O -3.514 0.751 -0.500
H 1.828 1.329 0.136
H 3.051 1.536 -1.999
O -2.836 -1.381 -0.435
H -0.136 -0.911 -0.526
H -0.647 2.245 -4.036
C -0.101 1.670 -0.734
C 0.362 -1.481 1.430
H -1.858 0.064 1.775
C 1.281 1.896 -3.160
C -0.101 2.041 -3.125
C 1.577 -2.109 3.497
H -0.143 1.666 1.397
C -1.761 -2.119 0.170
H -2.115 -2.557 1.105
H 1.814 1.988 -4.096
H -1.473 -2.910 -0.516
H 2.159 -1.571 0.255
C 1.975 1.641 -1.983
C -0.658 -1.089 0.417
C -2.724 -0.066 -0.126
S -0.044 -1.732 3.088
C -0.789 1.931 -1.921
H 3.457 -2.247 2.452
H -1.622 2.268 0.652
C -1.496 0.146 0.743

Structure: O=C1OC[C@H](c2cccs2)[C@H]1Cc1ccccc1

20
C8H8O2S2
H 2.169 1.541 0.317
S -0.770 -1.272 2.088
C 1.308 1.337 -0.313
H -2.031 1.077 -2.515
C 0.501 -2.945 0.645
O -1.080 3.506 -1.480
H -1.963 1.519 0.152
H 0.047 1.368 1.406
H 0.905 -3.867 0.257
H -0.669 -3.692 2.352
C 0.104 0.812 0.466
C -0.480 2.598 -0.988
C 0.758 -1.664 0.084
O 0.870 2.578 -0.883
C -1.053 1.318 -0.404
C 0.134 -0.651 0.762
H 1.590 0.667 -1.124
S -1.395 0.163 -1.770
C -0.316 -2.883 1.736
H 1.373 -1.509 -0.789

Structure: O=C1OC[C@H](c2cccs2)[C@@H]1S

21
C8H7NO4S
S 1.690 -0.984 1.138
C -0.663 -0.578 -1.327
N -2.102 -0.804 -1.014
O -1.148 -0.397 -3.716
H 1.970 0.337 -1.397
O -2.468 -1.961 -0.911
C -0.019 0.531 -0.511
H 2.162 -1.421 3.486
C 0.552 0.047 3.179
O -2.804 0.186 -0.891
H 0.292 0.281 4.199
C 0.434 0.163 0.859
C -0.076 0.624 2.041
H -0.170 -1.541 -1.211
H -0.751 1.335 -0.432
C 1.082 0.964 -1.484
H -0.879 1.345 2.088
H 1.360 2.006 -1.372
C 1.526 -0.844 2.837
O 0.521 0.794 -2.796
C -0.506 -0.083 -2.766

Structure: O=C1OC[C@H](c2cccs2)[C@H]1[N+](=O)[O-]